# Computed heats of reaction (isolated molecules, 298.15 K, from a machine-learned potential, ±3 kJ/mol)

{"reaction": "CN(C)c1cccc(NC(=O)CN)c1 + methane (C) -> CC(=O)Nc1cccc(N(C)C)c1 + methylamine (CN)", "type": "exchange of groups with methane", "reaction_enthalpy_kj_per_mol": 29, "delta_g_kj_per_mol": 17}
{"reaction": "CN(C)c1cccc(NC(=O)CO)c1 + methane (C) -> ethanol (CCO) + CN(C)c1cccc(NC=O)c1", "type": "exchange of groups with methane", "reaction_enthalpy_kj_per_mol": 39, "delta_g_kj_per_mol": 30}
{"reaction": "CN(C)c1cccc(NC(=O)C[N+](=O)[O-])c1 + water (O) -> CN(C)c1cccc(N)c1 + O=C(O)C[N+](=O)[O-]", "type": "hydrolysis of the C(=O)-N bond", "reaction_enthalpy_kj_per_mol": 28, "delta_g_kj_per_mol": 18}